Calculated geometry and vibrations (gas phase, Å, at the energy minimum)

**CC(=O)N[C@@H]1CO[C@H]2NCCC[C@@H]21, C9H16N2O2**

Vibrational wavenumbers, cm⁻¹: 46, 49, 62, 70, 111, 192, 199, 260, 291, 340, 354, 389, 416, 451, 466, 513, 570, 608, 629, 685, 770, 822, 859, 878, 898, 908, 944, 951, 983, 1001, 1017, 1046, 1059, 1074, 1100, 1119, 1130, 1164, 1172, 1184, 1202, 1244, 1252, 1263, 1275, 1291, 1308, 1342, 1361, 1373, 1377, 1381, 1396, 1410, 1420, 1445, 1477, 1479, 1488, 1495, 1499, 1511, 1526, 1548, 1745, 2864, 2944, 3030, 3039, 3043, 3049, 3055, 3092, 3094, 3095, 3107, 3115, 3135, 3153, 3514, 3648
Zero-point energy: 669.1 kJ/mol
Entropy at 298.15 K (vibrations below 60 cm^-1 counted as 60): 467.1 J/(mol K)
Rotational constants (GHz): 1.261, 0.585, 0.470

29
CC(=O)N[C@@H]1CO[C@H]2NCCC[C@@H]21
C 1.33 -3.17 1.55
C 0.37 -2.57 0.55
O -0.80 -2.92 0.48
N 0.89 -1.60 -0.25
C 0.07 -0.91 -1.23
C 0.94 -0.25 -2.30
O 1.20 1.10 -1.87
C 0.50 1.31 -0.66
N -0.02 2.65 -0.56
C -0.67 2.77 0.76
C -1.81 1.78 0.90
C -1.36 0.33 0.65
C -0.64 0.32 -0.68
H 2.36 -2.90 1.37
H 1.05 -2.82 2.55
H 1.22 -4.25 1.53
H 1.85 -1.33 -0.13
H -0.62 -1.64 -1.65
H 1.89 -0.77 -2.45
H 0.41 -0.21 -3.26
H 1.17 1.09 0.18
H 0.74 3.32 -0.62
H 0.05 2.60 1.58
H -1.04 3.79 0.86
H -2.59 2.04 0.17
H -2.25 1.88 1.89
H -0.68 0.01 1.44
H -2.21 -0.35 0.66
H -1.33 0.67 -1.46

**CP(C)[C@@]1(N)Cc2c[nH]cc2[C@@H](F)[C@@H](Cl)C1, C11H17ClFN2P**

Vibrational wavenumbers, cm⁻¹: 43, 66, 84, 102, 119, 146, 175, 188, 208, 211, 241, 252, 270, 274, 285, 296, 318, 345, 361, 401, 422, 429, 491, 505, 639, 642, 664, 685, 703, 730, 735, 765, 800, 812, 826, 839, 861, 874, 893, 909, 914, 928, 939, 965, 982, 1032, 1085, 1113, 1119, 1138, 1145, 1203, 1232, 1248, 1255, 1279, 1305, 1310, 1317, 1332, 1334, 1360, 1377, 1397, 1402, 1440, 1466, 1470, 1474, 1483, 1484, 1487, 1491, 1575, 1626, 1658, 3022, 3032, 3034, 3070, 3072, 3082, 3103, 3116, 3118, 3130, 3132, 3134, 3260, 3263, 3456, 3536, 3691
Zero-point energy: 713.1 kJ/mol
Entropy at 298.15 K (vibrations below 60 cm^-1 counted as 60): 539.3 J/(mol K)
Rotational constants (GHz): 0.526, 0.366, 0.259

33
CP(C)[C@@]1(N)Cc2c[nH]cc2[C@@H](F)[C@@H](Cl)C1
C 3.27 1.37 0.85
P 1.78 0.86 1.79
C 0.97 2.49 1.99
C 0.72 0.04 0.47
N 1.41 -1.23 0.20
C -0.68 -0.15 1.10
C -1.52 -1.13 0.36
C -2.08 -2.29 0.85
N -2.76 -2.90 -0.17
C -2.65 -2.16 -1.31
C -1.88 -1.06 -1.02
C -1.49 0.01 -1.97
F -2.08 1.22 -1.60
C 0.01 0.20 -2.04
Cl 0.38 1.23 -3.48
C 0.66 0.86 -0.83
H 3.07 2.13 0.10
H 4.00 1.76 1.56
H 3.70 0.49 0.36
H -0.00 2.38 2.47
H 0.86 3.03 1.06
H 1.60 3.09 2.66
H 1.63 -1.68 1.08
H 0.78 -1.86 -0.29
H -1.19 0.82 1.14
H -0.55 -0.49 2.13
H -2.05 -2.71 1.84
H -3.27 -3.76 -0.09
H -3.12 -2.47 -2.23
H -1.86 -0.23 -2.97
H 0.48 -0.76 -2.26
H 0.15 1.81 -0.65
H 1.69 1.09 -1.13

**CP(C)[C@@]1(N)Cc2c[nH]cc2[C@@H](F)[C@H](Cl)C1, C11H17ClFN2P**

Vibrational wavenumbers, cm⁻¹: 55, 60, 86, 109, 122, 147, 189, 201, 214, 220, 233, 253, 271, 282, 305, 314, 324, 339, 386, 402, 444, 460, 475, 493, 570, 640, 677, 695, 706, 719, 728, 750, 785, 808, 826, 836, 860, 865, 894, 905, 914, 925, 948, 968, 992, 1016, 1066, 1086, 1125, 1139, 1169, 1196, 1245, 1254, 1262, 1285, 1301, 1314, 1319, 1334, 1344, 1353, 1378, 1410, 1425, 1447, 1461, 1467, 1473, 1483, 1485, 1486, 1490, 1580, 1630, 1653, 3027, 3030, 3031, 3041, 3074, 3076, 3092, 3097, 3116, 3121, 3127, 3132, 3261, 3264, 3484, 3569, 3692
Zero-point energy: 713.6 kJ/mol
Entropy at 298.15 K (vibrations below 60 cm^-1 counted as 60): 535.4 J/(mol K)
Rotational constants (GHz): 0.623, 0.339, 0.284

33
CP(C)[C@@]1(N)Cc2c[nH]cc2[C@@H](F)[C@H](Cl)C1
C 0.48 3.59 -0.08
P -0.68 2.45 0.78
C 0.15 2.44 2.41
C -0.10 0.79 0.08
N 1.36 0.68 0.15
C -0.70 -0.29 1.00
C -0.24 -1.67 0.67
C 0.43 -2.53 1.50
N 0.67 -3.70 0.81
C 0.17 -3.59 -0.45
C -0.40 -2.35 -0.57
C -1.04 -1.81 -1.79
F -2.41 -1.60 -1.57
C -0.51 -0.46 -2.27
Cl 1.20 -0.70 -2.79
C -0.69 0.74 -1.34
H 0.32 4.59 0.33
H 0.27 3.64 -1.15
H 1.52 3.32 0.08
H 1.15 2.01 2.34
H -0.44 1.90 3.15
H 0.22 3.48 2.75
H 1.79 1.21 -0.60
H 1.63 -0.28 0.00
H -1.79 -0.23 0.93
H -0.42 -0.07 2.03
H 0.74 -2.41 2.52
H 1.15 -4.50 1.18
H 0.27 -4.39 -1.16
H -0.95 -2.52 -2.61
H -1.03 -0.22 -3.19
H -0.33 1.61 -1.90
H -1.78 0.87 -1.25

**CP(C)[C@@]1(N)Cc2c[nH]cc2[C@H](F)[C@@H](Cl)C1, C11H17ClFN2P**

Vibrational wavenumbers, cm⁻¹: 43, 56, 77, 106, 119, 173, 176, 190, 211, 218, 249, 251, 263, 280, 283, 298, 322, 340, 353, 390, 419, 458, 489, 513, 552, 639, 641, 662, 698, 732, 736, 774, 804, 808, 826, 835, 868, 872, 878, 912, 923, 937, 961, 967, 1027, 1065, 1088, 1106, 1124, 1139, 1149, 1192, 1222, 1246, 1251, 1275, 1302, 1312, 1317, 1332, 1339, 1358, 1371, 1388, 1401, 1432, 1466, 1470, 1475, 1483, 1486, 1488, 1491, 1570, 1624, 1658, 3014, 3031, 3033, 3034, 3048, 3062, 3105, 3115, 3117, 3124, 3130, 3135, 3261, 3285, 3457, 3538, 3694
Zero-point energy: 712.6 kJ/mol
Entropy at 298.15 K (vibrations below 60 cm^-1 counted as 60): 539.4 J/(mol K)
Rotational constants (GHz): 0.543, 0.354, 0.242

33
CP(C)[C@@]1(N)Cc2c[nH]cc2[C@H](F)[C@@H](Cl)C1
C 0.50 -3.42 1.15
P -0.41 -2.63 -0.23
C -2.10 -2.58 0.51
C 0.14 -0.84 -0.12
N 1.53 -0.87 -0.57
C -0.79 -0.04 -1.07
C -0.24 1.30 -1.41
C 0.05 1.79 -2.66
N 0.58 3.04 -2.52
C 0.65 3.37 -1.20
C 0.14 2.31 -0.48
C 0.04 2.26 1.01
F 0.61 3.42 1.51
C 0.75 1.05 1.60
Cl 0.77 1.24 3.39
C 0.09 -0.29 1.31
H 0.19 -3.07 2.13
H 0.33 -4.50 1.09
H 1.57 -3.23 1.01
H -2.45 -3.60 0.59
H -2.11 -2.13 1.50
H -2.79 -2.04 -0.14
H 1.59 -1.39 -1.44
H 1.84 0.07 -0.79
H -1.78 0.05 -0.61
H -0.93 -0.61 -1.99
H -0.09 1.33 -3.63
H 0.87 3.63 -3.28
H 1.03 4.32 -0.87
H -1.00 2.25 1.34
H 1.80 1.06 1.29
H -0.95 -0.23 1.64
H 0.59 -1.00 1.96

**CP(C)[C@@]1(N)Cc2c[nH]cc2[C@H](F)[C@H](Cl)C1, C11H17ClFN2P**

Vibrational wavenumbers, cm⁻¹: 50, 60, 72, 95, 134, 182, 193, 202, 208, 217, 241, 248, 256, 271, 283, 313, 320, 360, 369, 404, 428, 469, 482, 505, 567, 638, 654, 683, 694, 727, 738, 742, 788, 806, 821, 834, 839, 864, 905, 907, 914, 923, 933, 960, 1014, 1049, 1080, 1086, 1106, 1131, 1150, 1185, 1232, 1235, 1248, 1285, 1303, 1305, 1318, 1325, 1338, 1359, 1379, 1395, 1406, 1442, 1464, 1471, 1478, 1481, 1483, 1485, 1497, 1578, 1629, 1651, 3021, 3023, 3028, 3043, 3072, 3081, 3094, 3106, 3108, 3110, 3121, 3129, 3257, 3262, 3493, 3586, 3693
Zero-point energy: 712.5 kJ/mol
Entropy at 298.15 K (vibrations below 60 cm^-1 counted as 60): 537.0 J/(mol K)
Rotational constants (GHz): 0.486, 0.435, 0.287

33
CP(C)[C@@]1(N)Cc2c[nH]cc2[C@H](F)[C@H](Cl)C1
C 2.24 -0.80 1.56
P 0.44 -0.44 1.52
C 0.30 0.46 3.12
C 0.41 1.02 0.31
N 1.22 2.18 0.66
C 0.93 0.55 -1.06
C 0.29 -0.70 -1.57
C 0.93 -1.86 -1.92
N -0.03 -2.76 -2.32
C -1.26 -2.19 -2.23
C -1.10 -0.91 -1.77
C -2.20 0.05 -1.50
F -2.11 1.13 -2.39
C -2.16 0.60 -0.08
Cl -3.71 1.45 0.24
C -1.03 1.57 0.22
H 2.85 0.09 1.70
H 2.54 -1.31 0.65
H 2.42 -1.48 2.39
H 1.06 1.23 3.25
H -0.69 0.91 3.22
H 0.41 -0.27 3.92
H 0.92 2.59 1.54
H 2.20 1.93 0.76
H 0.77 1.38 -1.76
H 2.01 0.41 -0.99
H 1.97 -2.12 -1.92
H 0.16 -3.70 -2.63
H -2.15 -2.73 -2.50
H -3.16 -0.42 -1.67
H -2.15 -0.25 0.60
H -1.04 2.37 -0.52
H -1.26 2.04 1.18

**O=C(NCO)c1ccccc1, C8H9NO2**

Vibrational wavenumbers, cm⁻¹: 53, 69, 115, 157, 196, 292, 334, 410, 423, 485, 490, 514, 584, 625, 689, 703, 728, 816, 836, 865, 949, 997, 1002, 1014, 1019, 1050, 1084, 1090, 1102, 1158, 1176, 1199, 1268, 1321, 1334, 1351, 1411, 1447, 1481, 1506, 1520, 1547, 1630, 1653, 1723, 3076, 3149, 3183, 3190, 3199, 3209, 3216, 3645, 3790
Zero-point energy: 425.1 kJ/mol
Entropy at 298.15 K (vibrations below 60 cm^-1 counted as 60): 408.5 J/(mol K)
Rotational constants (GHz): 3.113, 0.596, 0.525

20
O=C(NCO)c1ccccc1
O -1.28 -1.64 -0.62
C -0.70 -0.57 -0.65
N -0.98 0.37 -1.59
C -2.08 0.11 -2.49
O -3.32 0.02 -1.84
C 0.36 -0.23 0.35
C 1.32 0.76 0.11
C 2.29 1.04 1.08
C 2.29 0.34 2.28
C 1.34 -0.65 2.51
C 0.38 -0.94 1.55
H -0.75 1.33 -1.38
H -1.86 -0.81 -3.02
H -2.15 0.93 -3.19
H -3.28 -0.78 -1.30
H 1.35 1.29 -0.83
H 3.03 1.79 0.88
H 3.04 0.56 3.02
H 1.35 -1.20 3.44
H -0.36 -1.71 1.70